# Vibrations, calculated (gas phase, harmonic)

## O=C(CCO)C(=O)[C@H]1CO1, C6H8O4

Harmonic vibrations (cm^-1): 32, 51, 96, 128, 165, 177, 266, 284, 341, 384, 438, 475, 551, 612, 735, 746, 860, 879, 892, 929, 964, 1061, 1084, 1098, 1108, 1171, 1178, 1209, 1240, 1255, 1303, 1392, 1402, 1408, 1426, 1442, 1512, 1520, 1749, 1769, 3034, 3036, 3086, 3115, 3129, 3172, 3239, 3822
Zero-point energy: 87.2 kcal/mol
Entropy at 298.15 K (vibrations below 60 cm^-1 counted as 60): 420.9 J/(mol K)
Rotational constants (GHz): 2.513, 0.806, 0.722

## CN(/C=C/[C@H]1CO1)Cc1ccc(N)cc1, C12H16N2O

Harmonic vibrations (cm^-1): 16, 36, 48, 76, 129, 132, 146, 212, 230, 275, 279, 292, 331, 386, 394, 416, 430, 473, 493, 520, 578, 629, 630, 653, 734, 779, 790, 811, 829, 843, 856, 864, 908, 950, 969, 972, 979, 988, 1033, 1059, 1094, 1098, 1105, 1144, 1150, 1160, 1178, 1200, 1210, 1228, 1241, 1280, 1305, 1321, 1335, 1357, 1367, 1379, 1411, 1431, 1456, 1473, 1486, 1493, 1519, 1522, 1559, 1634, 1656, 1674, 1704, 2986, 3041, 3081, 3094, 3104, 3122, 3126, 3161, 3169, 3173, 3179, 3186, 3193, 3203, 3566, 3669
Zero-point energy: 165.0 kcal/mol
Entropy at 298.15 K (vibrations below 60 cm^-1 counted as 60): 505.9 J/(mol K)
Rotational constants (GHz): 1.120, 0.289, 0.251

## CN(/C=C\[C@H]1CO1)Cc1ccc(N)cc1, C12H16N2O

Harmonic vibrations (cm^-1): 13, 24, 40, 60, 82, 144, 181, 195, 253, 273, 293, 316, 332, 349, 385, 415, 429, 437, 498, 551, 566, 630, 649, 711, 722, 752, 783, 794, 819, 832, 837, 856, 897, 946, 961, 962, 976, 991, 1033, 1072, 1096, 1102, 1130, 1145, 1150, 1160, 1183, 1199, 1223, 1231, 1271, 1289, 1303, 1308, 1324, 1357, 1376, 1388, 1433, 1461, 1473, 1485, 1498, 1503, 1526, 1537, 1560, 1635, 1657, 1675, 1690, 3006, 3027, 3078, 3083, 3101, 3136, 3152, 3163, 3164, 3167, 3181, 3184, 3184, 3194, 3568, 3670
Zero-point energy: 165.1 kcal/mol
Entropy at 298.15 K (vibrations below 60 cm^-1 counted as 60): 509.1 J/(mol K)
Rotational constants (GHz): 1.270, 0.265, 0.241